# Computed reaction thermochemistry (gas phase, 298.15 K, ±0.6 kcal/mol)

reaction	type	reaction enthalpy (kcal/mol)
C=CC1CCCCS1 + methane, C -> ethylene, C=C + CC1CCCCS1	exchange of groups with methane	4.2
C=CC1CCCNC1 + chlorine, ClCl -> C=CC1CCC(Cl)NC1 + hydrogen chloride, Cl	chlorination of a saturated carbon	-35.4
C=CC1CCCNC1C(C)C + water, O -> CC(C)C1NCCCC1CCO	addition of water to the C=C bond	-5.2
C=CC1CCCc2[nH]nnc21 + methane, C -> ethylene, C=C + CC1CCCc2[nH]nnc21	exchange of groups with methane	4.3
C=CC1CCNC(O)S1 + bromine, BrBr -> OC1NCCC(C(Br)CBr)S1	addition of bromine to the C=C bond	-29.0